Heats of reaction, calculated (isolated molecules, 298.15 K, ±0.8 kcal/mol)

reaction	heat of reaction (kcal/mol)
CS(=O)(=O)c1c[nH]c(N)n1 + ClCl (chlorine) = CS(=O)(=O)c1nc(N)[nH]c1Cl + Cl (hydrogen chloride)	-23.2
CS(=O)(=O)c1c[nH]c(O)n1 + O[N+](=O)[O-] (nitric acid) = CS(=O)(=O)c1nc(O)[nH]c1[N+](=O)[O-] + O (water)	-20.2
CS(=O)(=O)c1c[nH]c(S)n1 + O[N+](=O)[O-] (nitric acid) = CS(=O)(=O)c1nc(S)[nH]c1[N+](=O)[O-] + O (water)	-20.1
CS(=O)(=O)c1c[nH]c([N+](=O)[O-])n1 + ClCl (chlorine) = O=[N+]([O-])c1nc(S(=O)(=O)CCl)c[nH]1 + Cl (hydrogen chloride)	-23.0
CS(=O)(=O)c1c[nH]cn1 + ClCl (chlorine) = CS(=O)(=O)c1nc[nH]c1Cl + Cl (hydrogen chloride)	-25.0
CS(=O)(=O)c1nc(-c2ccccc2)c[nH]1 + O[N+](=O)[O-] (nitric acid) = CS(=O)(=O)c1nc(-c2ccc([N+](=O)[O-])cc2)c[nH]1 + O (water)	-30.6